A molecule relaxed and distorted: calculated positions (Å); atoms in the order of the SMILES, hydrogens last

# CP(C)[C@H]1N[C@H]1c1ccc(N)cc1

1.387 eV higher:
28
positions
C -1.843 -1.677 -1.079
P -1.603 -1.158 0.727
C -3.129 -1.826 1.465
C -1.848 0.613 0.652
N -1.511 1.490 1.715
C -0.874 1.557 0.324
C 0.478 1.201 0.029
C 0.821 0.956 -1.293
C 2.132 0.629 -1.700
C 3.087 0.420 -0.741
N 4.427 0.134 -1.114
C 2.745 0.569 0.652
C 1.520 1.058 0.936
H -1.926 -2.708 -1.062
H -1.051 -1.404 -1.636
H -2.839 -1.276 -1.344
H -3.094 -2.875 1.530
H -4.013 -1.446 0.977
H -3.086 -1.492 2.539
H -2.913 0.875 0.406
H -0.718 0.975 2.214
H -1.269 2.397 -0.236
H 0.065 1.124 -2.092
H 2.304 0.477 -2.705
H 4.953 -0.321 -0.334
H 4.493 -0.421 -1.931
H 3.514 0.548 1.346
H 1.256 1.226 1.983

Relaxed:
28
positions
C -1.882 -1.652 -1.012
P -1.539 -1.188 0.732
C -3.094 -1.792 1.504
C -1.964 0.581 0.637
N -1.447 1.501 1.678
C -0.910 1.588 0.323
C 0.487 1.193 -0.009
C 0.837 0.988 -1.346
C 2.123 0.619 -1.706
C 3.109 0.446 -0.730
N 4.421 0.126 -1.093
C 2.772 0.669 0.603
C 1.479 1.040 0.954
H -1.920 -2.738 -1.094
H -1.076 -1.290 -1.648
H -2.830 -1.240 -1.363
H -3.098 -2.882 1.494
H -3.979 -1.431 0.978
H -3.139 -1.463 2.542
H -2.979 0.817 0.328
H -0.795 0.978 2.257
H -1.257 2.473 -0.200
H 0.087 1.116 -2.116
H 2.371 0.466 -2.748
H 4.945 -0.336 -0.368
H 4.497 -0.368 -1.966
H 3.527 0.560 1.371
H 1.255 1.216 1.997